Electron affinities of radicals (computed, gas phase, 298.15 K, from a machine-learned potential, ±0.5 kcal/mol)

radical: anion, electron affinity (kcal/mol)
- COC1[CH]C(=O)N(c2ccccc2)CC1: COC1[CH-]C(=O)N(c2ccccc2)CC1, 48.4
- NC[C](C=O)NC(=O)c1ccccc1: NC[C-](C=O)NC(=O)c1ccccc1, 48.9
- NCC(C=O)[N]C(=O)c1ccccc1: NCC(C=O)[N-]C(=O)c1ccccc1, 79.1
- C=CC1=C[N]C(SC)=N1: C=Cc1c[n-]c(SC)n1, 56.9
- COC(C[S])=NCCCO: COC(C[S-])=NCCCO, 60.6
- COC(CS)=NCCC[O]: COC(CS)=NCCC[O-], 56.2